Conformers (computed, gas phase, atoms numbered as in the SMILES, hydrogens last, ±0.1 kcal/mol)

C[Si](C)(C)/C=C\[C@H](C=O)c1ccc(F)cc1

conformer: shape | relative energy (kcal/mol)
1: C1-Si2-C5-C6 -57°; C5-C6-C7-C8 -124°; C6-C7-C8-O9 126°; C6-C7-C10-C11 -12° | 0.00
2: C1-Si2-C5-C6 -61°; C5-C6-C7-C8 -108°; C6-C7-C8-O9 118°; C6-C7-C10-C11 -126° | 0.50
3: C1-Si2-C5-C6 -178°; C5-C6-C7-C8 -131°; C6-C7-C8-O9 -9°; C6-C7-C10-C11 -135° | 0.85
4: C1-Si2-C5-C6 -82°; C5-C6-C7-C8 -148°; C6-C7-C8-O9 -10°; C6-C7-C10-C11 54° | 0.86

C[Si](C)(C)/C=C/[C@H](N)C=O

1: C1-Si2-C5-C6 -1°; C5-C6-C7-N8 -139°; C6-C7-N8-H23 -150°; C6-C7-C9-O10 133° | 0.00
2: C1-Si2-C5-C6 -1°; C5-C6-C7-N8 -4°; C6-C7-N8-H23 -179°; C6-C7-C9-O10 127° | 0.14
3: C1-Si2-C5-C6 -2°; C5-C6-C7-N8 -146°; C6-C7-N8-H23 174°; C6-C7-C9-O10 116° | 0.77
4: C1-Si2-C5-C6 1°; C5-C6-C7-N8 -7°; C6-C7-N8-H23 71°; C6-C7-C9-O10 -39° | 0.97